# Computed isomers (gas phase, 298.15 K, from a machine-learned potential, ±0.2 kcal/mol)

## C9H9NOS

isomer,relative enthalpy (kcal/mol)
N#CCCO/C=C\c1cccs1,0.7
N#CCCO/C=C/c1cccs1,0.0

## C13H21NO2S

isomer,relative enthalpy (kcal/mol)
O=C(O[C@H]1C[C@@H]2CCSC[C@H]21)[C@H]1CCCCN1,3.3
O=C(O[C@H]1C[C@H]2CCSC[C@H]21)[C@H]1CCCCN1,0.6
O=C(O[C@H]1C[C@H]2CCSC[C@H]21)[C@@H]1CCCCN1,0.0
O=C(O[C@H]1C[C@H]2CCSC[C@@H]21)[C@H]1CCCCN1,1.3